Vibrations, calculated (isolated molecules, harmonic):

O=C(CS)OO[N+](=O)[O-], C2H3NO5S:

Frequencies (harmonic, cm-1): 22, 64, 93, 113, 181, 235, 300, 351, 368, 502, 576, 647, 718, 728, 790, 809, 848, 897, 962, 1019, 1098, 1212, 1320, 1335, 1462, 1790, 1872, 2711, 3074, 3142
Zero-point energy: 41.8 kcal/mol
Entropy at 298.15 K (vibrations below 60 cm^-1 counted as 60): 406.7 J/(mol K)
Rotational constants (GHz): 4.713, 0.616, 0.612

O=C(Cc1ccco1)OO[N+](=O)[O-], C6H5NO6:

Frequencies (harmonic, cm-1): 16, 40, 52, 85, 98, 116, 259, 294, 317, 352, 366, 504, 570, 609, 630, 654, 728, 750, 752, 772, 810, 825, 881, 898, 907, 932, 958, 974, 1032, 1088, 1105, 1179, 1204, 1253, 1290, 1330, 1374, 1428, 1453, 1552, 1655, 1787, 1880, 3070, 3120, 3261, 3272, 3296
Zero-point energy: 74.0 kcal/mol
Entropy at 298.15 K (vibrations below 60 cm^-1 counted as 60): 453.3 J/(mol K)
Rotational constants (GHz): 2.796, 0.346, 0.340

O=C(Cc1cccs1)OO[N+](=O)[O-], C6H5NO5S:

Frequencies (harmonic, cm-1): 14, 27, 36, 80, 106, 115, 228, 273, 329, 346, 383, 485, 502, 536, 577, 610, 669, 713, 726, 739, 761, 802, 807, 843, 858, 873, 918, 959, 968, 1059, 1083, 1105, 1182, 1245, 1298, 1325, 1332, 1400, 1474, 1477, 1579, 1788, 1868, 3080, 3140, 3210, 3228, 3257
Zero-point energy: 72.1 kcal/mol
Entropy at 298.15 K (vibrations below 60 cm^-1 counted as 60): 460.6 J/(mol K)
Rotational constants (GHz): 1.345, 0.442, 0.406

CC(=O)NCC(=O)OP(=O)(O)O, C4H8NO6P:

Frequencies (harmonic, cm-1): 47, 62, 75, 108, 118, 137, 178, 229, 279, 292, 326, 371, 404, 414, 435, 461, 486, 513, 553, 594, 627, 647, 754, 826, 888, 909, 947, 995, 1015, 1057, 1066, 1103, 1125, 1134, 1232, 1290, 1312, 1396, 1409, 1411, 1480, 1480, 1493, 1562, 1722, 1794, 3063, 3092, 3149, 3151, 3156, 3606, 3676, 3736
Zero-point energy: 90.6 kcal/mol
Entropy at 298.15 K (vibrations below 60 cm^-1 counted as 60): 470.9 J/(mol K)
Rotational constants (GHz): 1.759, 0.520, 0.479

CC(=O)OP(=O)(O)O (acetyl phosphate), C2H5O5P:

Frequencies (harmonic, cm-1): 61, 78, 112, 190, 260, 296, 333, 360, 433, 454, 472, 536, 606, 650, 786, 914, 944, 986, 1039, 1070, 1076, 1132, 1271, 1360, 1415, 1477, 1485, 1794, 3068, 3145, 3189, 3696, 3853
Zero-point energy: 55.1 kcal/mol
Entropy at 298.15 K (vibrations below 60 cm^-1 counted as 60): 390.1 J/(mol K)
Rotational constants (GHz): 3.388, 1.279, 1.179

CN(C)CC(=O)OP(=O)(O)O, C4H10NO5P:

Frequencies (harmonic, cm-1): 36, 67, 88, 131, 161, 187, 248, 257, 260, 307, 339, 372, 410, 416, 423, 451, 470, 520, 568, 664, 794, 882, 927, 962, 986, 999, 1020, 1053, 1067, 1081, 1132, 1167, 1220, 1243, 1293, 1317, 1323, 1359, 1402, 1452, 1476, 1493, 1496, 1508, 1514, 1520, 1832, 2901, 2999, 3005, 3032, 3100, 3100, 3107, 3140, 3142, 3854
Zero-point energy: 101.9 kcal/mol
Entropy at 298.15 K (vibrations below 60 cm^-1 counted as 60): 452.3 J/(mol K)
Rotational constants (GHz): 1.410, 0.799, 0.642